Reaction thermochemistry (computed, isolated molecules, 298.15 K, ±0.6 kcal/mol)

reaction	type	reaction enthalpy (kcal/mol)	ΔG (kcal/mol)
OCN1CCNCC1 ⇌ O=CN1CCNCC1 + hydrogen, [H][H]	loss of hydrogen from the alcohol	1.3	-7.5
OCN1CCNCC1 + chlorine, ClCl ⇌ OCN1CCNCC1Cl + hydrogen chloride, Cl	chlorination of a saturated carbon	-37.6	-36.9
OCN1CCNCC1 + chlorine, ClCl ⇌ OC(Cl)N1CCNCC1 + hydrogen chloride, Cl	chlorination of a saturated carbon	-34.3	-33.7